Bond dissociation enthalpy by substituent, computed (gas phase, 298.15 K, machine-learned potential, ±0.02 eV):

substituent	molecule	product	bond dissociation enthalpy (eV)
dihydroxyboryl	C=C(C)c1ccnc(B(O)O)n1	C=C(C)c1[c]cnc(B(O)O)n1 + [H]	4.892
H	C=C(C)c1ccncn1	C=C(C)c1[c]cncn1 + [H]	4.901
formyl	C=C(C)c1ccnc(C=O)n1	C=C(C)c1[c]cnc(C=O)n1 + [H]	4.904
fluoromethyl	C=C(C)c1ccnc(CF)n1	C=C(C)c1[c]cnc(CF)n1 + [H]	4.910
ethyl	C=C(C)c1ccnc(CC)n1	C=C(C)c1[c]cnc(CC)n1 + [H]	4.911
methoxymethyl	C=C(C)c1ccnc(COC)n1	C=C(C)c1[c]cnc(COC)n1 + [H]	4.914
tert-butyl	C=C(C)c1ccnc(C(C)(C)C)n1	C=C(C)c1[c]cnc(C(C)(C)C)n1 + [H]	4.920